# Enthalpies of homolysis of C#CCCC(=N)C#CC (calculated, isolated molecules, 298.15 K, ±0.02 eV)

bond,radicals formed,enthalpy of homolysis (eV)
C-C,C#C[CH2] + [CH2]C(=N)C#CC,3.008
C-C,C#CC[CH2] + CC#C[C]=N,3.755
C-H,C#C[CH]CC(=N)C#CC + [H],3.870
C-H,C#CCCC(=N)C#C[CH2] + [H],3.881
C-H,C#CC[CH]C(=N)C#CC + [H],3.896
N-H,C#CCCC(=[N])C#CC + [H],4.030
C-C,C#CCC[C]=N + [C]#CC,5.298
C-C,[C]#C + [CH2]CC(=N)C#CC,5.406
C-C,[C]#CC(=N)CCC#C + [CH3],5.466
C-H,[C]#CCCC(=N)C#CC + [H],5.782